Computed conformers of O=C(O)CC(=O)SCC1CCC1 (isolated molecules, atoms numbered as in the SMILES, hydrogens last, from a machine-learned potential, ±0.1 kcal/mol)

| conformer | shape | relative energy (kcal/mol) |
| --- | --- | --- |
| 1 | O1-C2-O3-H13 0°; O1-C2-C4-C5 8°; C2-C4-C5-O6 85°; C4-C5-S7-C8 176°; C5-S7-C8-C9 -91° | 0.00 |
| 2 | O1-C2-O3-H13 0°; O1-C2-C4-C5 1°; C2-C4-C5-O6 87°; C4-C5-S7-C8 173°; C5-S7-C8-C9 -93° | 0.05 |
| 3 | O1-C2-O3-H13 3°; O1-C2-C4-C5 -111°; C2-C4-C5-O6 26°; C4-C5-S7-C8 -177°; C5-S7-C8-C9 -82° | 0.17 |
| 4 | O1-C2-O3-H13 0°; O1-C2-C4-C5 6°; C2-C4-C5-O6 84°; C4-C5-S7-C8 178°; C5-S7-C8-C9 83° | 0.42 |
| 5 | O1-C2-O3-H13 180°; O1-C2-C4-C5 -179°; C2-C4-C5-O6 -2°; C4-C5-S7-C8 179°; C5-S7-C8-C9 -180°; hydrogen bond O3-H···O6 1.73 Å | 0.65 |